Computed geometry (gas phase, Å, at the energy minimum)

OCC[C@H]1OCCC[C@H]2NCC[C@@H]21, C10H19NO2

Rotational constants (GHz): 1.236, 0.592, 0.428

32
OCC[C@H]1OCCC[C@H]2NCC[C@@H]21 C10H19NO2
H -0.03 -2.41 -0.70
H 0.54 -2.49 0.97
H 2.90 -2.35 0.16
H -1.34 -0.87 2.49
H 0.27 2.26 -2.17
O 2.38 -2.37 -1.85
H -1.47 1.25 3.60
H -1.19 1.70 -2.96
C -1.37 1.87 -0.83
H -1.62 2.93 -0.81
H -2.35 1.77 1.53
N -1.37 2.01 1.64
H -2.31 1.31 -0.85
C -0.65 1.51 0.46
C -0.81 1.23 2.75
C 0.77 -2.09 -0.03
H 0.39 -0.60 2.61
C 0.80 -0.57 0.06
C 2.09 -2.69 -0.50
H 2.05 -3.77 -0.44
C -0.48 -0.01 0.68
C 0.02 0.15 -2.13
H -0.74 -0.61 -1.95
H 1.64 -0.26 0.69
H 2.24 -1.42 -1.93
H 0.13 1.70 3.04
H 0.34 1.98 0.47
H -1.34 -0.51 0.22
H 0.44 -0.04 -3.12
C -0.54 -0.19 2.21
C -0.56 1.56 -2.08
O 1.11 0.02 -1.21

OCC[C@H]1OCCC[C@@H]2NCC[C@H]12, C10H19NO2

Rotational constants (GHz): 1.042, 0.687, 0.460

32
OCC[C@H]1OCCC[C@@H]2NCC[C@H]12 C10H19NO2
H 1.95 0.13 -2.82
C 0.32 -2.27 0.22
H 1.58 1.94 -1.22
C -0.35 2.06 1.07
H -2.65 1.53 0.40
H -1.19 3.89 0.32
C -1.14 -2.39 0.63
H -0.73 2.20 2.08
H 0.94 -2.03 1.09
O -2.62 2.48 0.24
O -1.55 0.02 0.93
C -1.26 2.83 0.11
H 2.27 0.96 0.08
H -2.66 -1.41 1.80
N 2.02 -1.31 -1.24
H -1.30 -3.32 1.17
H -0.39 0.61 -1.31
H -1.03 -1.26 2.45
C 0.60 -1.26 -0.88
C 0.33 0.25 -0.58
H 0.65 2.50 1.03
H -1.78 -2.42 -0.26
H -0.92 2.68 -0.92
H -0.03 -1.54 -1.74
C 1.69 0.93 -0.84
C -1.62 -1.26 1.53
H 3.44 0.11 -1.86
C 2.36 -0.02 -1.81
H 0.40 0.13 1.56
H 2.22 -2.08 -1.86
C -0.24 0.57 0.79
H 0.67 -3.24 -0.14

O=NCCCCl, C3H6ClNO

Rotational constants (GHz): 8.410, 1.195, 1.128

12
O=NCCCCl C3H6ClNO
H -0.36 -1.16 -1.23
N 0.97 0.12 -2.13
C 0.41 -0.47 -0.89
C -0.11 0.52 0.13
H 0.69 1.18 0.45
H -1.12 0.57 2.03
C -0.73 -0.16 1.33
H 1.21 -1.09 -0.49
Cl 0.48 -1.13 2.24
H -1.52 -0.85 1.04
O 0.95 1.32 -2.16
H -0.87 1.15 -0.33

O=C/C=N/C(=O)Cc1ccc([N+](=O)[O-])cc1, C10H8N2O4

Rotational constants (GHz): 0.776, 0.306, 0.253

24
O=C/C=N/C(=O)Cc1ccc([N+](=O)[O-])cc1 C10H8N2O4
H -1.30 -2.13 0.24
H -1.64 0.98 -1.48
C 2.11 -0.30 0.28
C 1.07 0.15 1.08
C -0.34 -1.62 0.25
H -1.32 4.02 -0.73
N -1.98 1.82 0.40
O -3.45 0.10 0.77
C 0.70 -2.09 -0.55
H 0.58 -2.95 -1.18
O -0.92 3.26 -2.57
N 3.01 -1.90 -1.35
C -1.66 1.85 -0.83
H 3.07 0.19 0.28
H 1.21 1.02 1.71
O 4.06 -1.28 -1.32
H -0.98 0.77 2.59
C -2.37 0.59 0.98
C -1.32 0.00 1.89
C -0.16 -0.51 1.07
O 2.81 -2.90 -2.03
C -1.27 3.16 -1.42
C 1.91 -1.42 -0.51
H -1.79 -0.81 2.45

CC(C)COc1csc(CN)c1C(N)=O, C10H16N2O2S

Rotational constants (GHz): 0.944, 0.302, 0.241

31
CC(C)COc1csc(CN)c1C(N)=O C10H16N2O2S
C -1.18 -0.71 2.63
H -2.08 -1.17 4.49
N -1.65 -2.98 3.57
C -0.06 1.47 -1.36
H 1.87 -0.61 0.12
H 1.30 2.65 -4.27
C 0.58 2.60 -3.46
O 1.06 -2.49 2.51
H 2.76 -1.94 0.83
C -1.67 0.98 0.88
H -0.14 2.45 -0.87
H -0.40 2.40 -3.91
C 0.95 1.50 -2.48
C 0.98 -1.58 1.70
S -2.41 0.43 2.31
H -2.12 1.76 0.29
H -2.47 -3.04 2.99
H -0.88 -3.39 3.06
C -1.31 -1.59 3.85
H -0.37 -1.58 4.39
C -0.50 0.31 0.65
N 1.97 -1.32 0.82
H 0.08 -0.11 -3.63
H 1.92 1.73 -2.04
O 0.35 0.50 -0.39
H 1.31 -0.65 -2.48
C 1.04 0.14 -3.18
C -0.20 -0.68 1.66
H -1.05 1.19 -1.74
H 1.79 0.17 -3.97
H 0.54 3.57 -2.98

O=[N+]([O-])c1ccc(/C=C\CS)cc1, C9H9NO2S

Rotational constants (GHz): 1.672, 0.303, 0.263

22
O=[N+]([O-])c1ccc(/C=C\CS)cc1 C9H9NO2S
H -1.10 0.28 -2.50
H -0.25 3.79 0.17
H 1.65 1.49 0.90
C -0.70 1.84 -0.40
S 0.98 2.79 2.83
H 0.06 0.13 1.62
C -0.50 0.39 -0.44
C 0.04 2.75 0.25
C -0.60 -1.66 -1.74
H -0.17 2.10 2.92
N 0.01 -3.81 -0.72
H 0.38 -2.32 1.44
C 1.26 2.49 1.06
O -0.21 -4.34 -1.81
C -0.10 -0.36 0.67
C 0.07 -1.73 0.59
H -1.53 2.21 -0.99
O 0.37 -4.41 0.28
C -0.17 -2.36 -0.63
H 2.05 3.20 0.80
C -0.77 -0.29 -1.64
H -0.79 -2.19 -2.67